## Electron affinities of radicals, calculated (gas phase, 298.15 K, ±3 kJ/mol)

{"radical": "COC(=O)c1cccc(S([NH])(=O)=O)c1", "anion": "COC(=O)c1cccc(S([NH-])(=O)=O)c1", "electron_affinity_kj_per_mol": 341.9}
{"radical": "COC(=O)c1cccc([N]C(=O)c2ncn[nH]2)c1", "anion": "COC(=O)c1cccc([N-]C(=O)c2ncn[nH]2)c1", "electron_affinity_kj_per_mol": 344.8}
{"radical": "COC(=O)c1cccc(NC(=O)C2=NC=N[N]2)c1", "anion": "COC(=O)c1cccc(NC(=O)c2ncn[n-]2)c1", "electron_affinity_kj_per_mol": 404.7}